Conformers, computed (gas phase, atoms numbered as in the SMILES, hydrogens last, ±0.4 kJ/mol):

**CC(C)OC[P@](C)[C@@H]1CC[C@H](CN(C)C)CN1C(C)C**

conformer: shape | energy above the lowest (kJ/mol)
1: C1-C2-O4-C5 -82°; C2-O4-C5-P6 -80°; O4-C5-P6-C7 -76°; C5-P6-C8-C9 -75°; C10-C11-C12-N13 178°; P6 on C8 axial; C12 on C11 equatorial; C18 on N17 axial | 0.0
2: C1-C2-O4-C5 73°; C2-O4-C5-P6 175°; O4-C5-P6-C7 56°; C5-P6-C8-C9 -63°; C10-C11-C12-N13 -38°; P6 on C8 axial; C12 on C11 equatorial; C18 on N17 axial | 0.1
3: C1-C2-O4-C5 -63°; C2-O4-C5-P6 179°; O4-C5-P6-C7 -173°; C5-P6-C8-C9 -61°; C10-C11-C12-N13 -179°; P6 on C8 axial; C12 on C11 equatorial; C18 on N17 axial | 4.1
4: C1-C2-O4-C5 165°; C2-O4-C5-P6 -171°; O4-C5-P6-C7 54°; C5-P6-C8-C9 -64°; C10-C11-C12-N13 63° | 5.1
5: C1-C2-O4-C5 160°; C2-O4-C5-P6 -180°; O4-C5-P6-C7 53°; C5-P6-C8-C9 -61°; C10-C11-C12-N13 63° | 14.8

**CC(C)OC[P@](C)[C@@H]1CC[C@@H](CN(C)C)CN1C(C)C**

1: C1-C2-O4-C5 159°; C2-O4-C5-P6 178°; O4-C5-P6-C7 -79°; C5-P6-C8-C9 60°; C10-C11-C12-N13 175°; P6 on C8 equatorial; C12 on C11 equatorial; C18 on N17 equatorial | 0.0
2: C1-C2-O4-C5 -60°; C2-O4-C5-P6 -160°; O4-C5-P6-C7 -171°; C5-P6-C8-C9 59°; C10-C11-C12-N13 176°; P6 on C8 equatorial; C12 on C11 equatorial; C18 on N17 equatorial | 5.2
3: C1-C2-O4-C5 -82°; C2-O4-C5-P6 -78°; O4-C5-P6-C7 -99°; C5-P6-C8-C9 -166°; C10-C11-C12-N13 -54°; P6 on C8 equatorial; C12 on C11 equatorial; C18 on N17 equatorial | 7.6
4: C1-C2-O4-C5 -74°; C2-O4-C5-P6 -177°; O4-C5-P6-C7 -179°; C5-P6-C8-C9 -175°; C10-C11-C12-N13 178° | 14.1
5: C1-C2-O4-C5 71°; C2-O4-C5-P6 176°; O4-C5-P6-C7 -73°; C5-P6-C8-C9 65°; C10-C11-C12-N13 89°; P6 on C8 equatorial; C12 on C11 equatorial; C18 on N17 equatorial | 15.3

**CC(C)OCc1cc(C(=O)OC#N)c2c(n1)C[C@H](OB(O)O)[C@H]2C**

1: C1-C2-O4-C5 -80°; C2-O4-C5-C6 -77°; O4-C5-C6-C7 -17°; C7-C8-C9-O10 -176°; C8-C9-O11-C12 -180° | 0.0
2: C1-C2-O4-C5 73°; C2-O4-C5-C6 175°; O4-C5-C6-C7 -1°; C7-C8-C9-O10 -175°; C8-C9-O11-C12 -180° | 0.8
3: C1-C2-O4-C5 -68°; C2-O4-C5-C6 175°; O4-C5-C6-C7 -2°; C7-C8-C9-O10 -175°; C8-C9-O11-C12 -180° | 7.8
4: C1-C2-O4-C5 -138°; C2-O4-C5-C6 -67°; O4-C5-C6-C7 107°; C7-C8-C9-O10 -173°; C8-C9-O11-C12 -179° | 14.2
5: C1-C2-O4-C5 65°; C2-O4-C5-C6 -98°; O4-C5-C6-C7 -21°; C7-C8-C9-O10 -5°; C8-C9-O11-C12 -180° | 20.8

**CC(C)OCc1ccnc(/C=N/[C@H]2C[C@@H]3CCSCCC[C@H]3N2)c1**

1: C1-C2-O4-C5 153°; C2-O4-C5-C6 -76°; O4-C5-C6-C7 163°; N9-C10-C11-N12 -178°; C11-N12-C13-C14 129° | 0.0
2: C1-C2-O4-C5 -71°; C2-O4-C5-C6 -169°; O4-C5-C6-C7 -173°; N9-C10-C11-N12 179°; C11-N12-C13-C14 130° | 2.6
3: C1-C2-O4-C5 82°; C2-O4-C5-C6 76°; O4-C5-C6-C7 -161°; N9-C10-C11-N12 178°; C11-N12-C13-C14 117° | 4.8
4: C1-C2-O4-C5 156°; C2-O4-C5-C6 -75°; O4-C5-C6-C7 162°; N9-C10-C11-N12 -178°; C11-N12-C13-C14 114° | 8.8
5: C1-C2-O4-C5 163°; C2-O4-C5-C6 -177°; O4-C5-C6-C7 -2°; N9-C10-C11-N12 -180°; C11-N12-C13-C14 116° | 8.9